Proton affinities (computed, isolated molecules, 298.15 K, ±0.02 eV)

**COC1CCC(CN)N1**

| ion formed | atom | proton affinity (eV) |
| --- | --- | --- |
| COC1CCC(CN)[NH2+]1 | N | 10.130 |
| COC1CCC(C[NH3+])N1 | N | 10.067 |

**NC(=O)c1nnc[nH]1**

| ion formed | atom | proton affinity (eV) |
| --- | --- | --- |
| NC(=O)c1n[nH+]c[nH]1 | N | 9.333 |
| NC(=O)c1[nH]cn[nH+]1 | N | 9.097 |
| NC(=[OH+])c1nnc[nH]1 | O | 8.565 |

**CNC(=O)CCC(=O)O**

| ion formed | atom | proton affinity (eV) |
| --- | --- | --- |
| CNC(=[OH+])CCC(=O)O | O | 9.668 |